Relaxed molecules: calculated positions (Å); atoms in the order of the SMILES, hydrogens last

COP(=O)(C/C=C\CF)OC

atom,x (Å),y (Å),z (Å)
C1,3.307,-0.562,0.716
O2,2.179,-1.000,-0.055
P3,0.843,-0.169,0.045
O4,0.369,0.151,1.393
C5,-0.277,-1.182,-0.922
C6,-1.551,-0.435,-1.199
C7,-2.541,-0.245,-0.324
C8,-2.572,-0.737,1.081
F9,-3.841,-1.249,1.348
O10,1.167,1.111,-0.836
C11,0.529,2.363,-0.549
H12,4.063,-1.332,0.619
H13,3.683,0.380,0.322
H14,3.022,-0.443,1.759
H15,-0.456,-2.087,-0.339
H16,0.222,-1.468,-1.846
H17,-1.643,0.008,-2.183
H18,-3.412,0.324,-0.629
H19,-2.386,0.071,1.787
H20,-1.845,-1.524,1.270
H21,-0.392,2.442,-1.122
H22,0.312,2.439,0.513
H23,1.220,3.144,-0.852

C[S@](=O)c1cc(Cc2ccccc2)on1

atom,x (Å),y (Å),z (Å)
C1,3.091,1.327,-3.544
S2,2.376,2.152,-2.119
O3,3.220,1.854,-0.943
C4,0.956,1.073,-1.985
C5,0.432,0.580,-0.764
C6,-0.666,-0.109,-1.164
C7,-1.702,-0.897,-0.436
C8,-1.486,-0.853,1.053
C9,-0.721,-1.829,1.688
C10,-0.484,-1.762,3.056
C11,-1.010,-0.715,3.803
C12,-1.776,0.264,3.176
C13,-2.010,0.194,1.809
O14,-0.800,-0.036,-2.503
N15,0.246,0.724,-3.025
H16,2.365,1.352,-4.355
H17,3.334,0.305,-3.265
H18,3.988,1.883,-3.807
H19,0.826,0.714,0.226
H20,-2.684,-0.499,-0.694
H21,-1.673,-1.927,-0.796
H22,-0.309,-2.645,1.107
H23,0.110,-2.525,3.537
H24,-0.827,-0.661,4.867
H25,-2.191,1.078,3.753
H26,-2.603,0.957,1.323